Deprotonation enthalpies, calculated (isolated molecules, 298.15 K, ±2 kJ/mol)

**N#CCOc1c(O)ncc2[nH]nnc12**

ion formed,atom,deprotonation enthalpy (kJ/mol)
N#CCOc1c(O)ncc2[n-]nnc12,N,1334.9
N#CCOc1c([O-])ncc2[nH]nnc12,O,1394.3
N#C[CH-]Oc1c(O)ncc2[nH]nnc12,C,1502.4

**N#CCSc1ccccc1**

ion formed,atom,deprotonation enthalpy (kJ/mol)
N#C[CH-]Sc1ccccc1,C,1462.6

**N#CCSc1cncc(C=CC(=O)C2CCCOC2)c1**

ion formed,atom,deprotonation enthalpy (kJ/mol)
N#C[CH-]Sc1cncc(C=CC(=O)C2CCCOC2)c1,C,1427.7
N#CCSc1cncc(C=CC(=O)[C-]2CCCOC2)c1,C,1470.5

**N#CCSc1nnn[nH]1**

ion formed,atom,deprotonation enthalpy (kJ/mol)
N#CCSc1nnn[n-]1,N,1324.6
N#C[CH-]Sc1nnn[nH]1,C,1394.4

**N#CCc1ccc(NOC(F)(F)F)cn1**

ion formed,atom,deprotonation enthalpy (kJ/mol)
N#CCc1ccc([N-]OC(F)(F)F)cn1,N,1384.3

**N#CCc1cccnn1**

ion formed,atom,deprotonation enthalpy (kJ/mol)
N#C[CH-]c1cccnn1,C,1426.8

**N#CCc1ncc2c(ncn2Cc2cccc(CN)c2)n1**

ion formed,atom,deprotonation enthalpy (kJ/mol)
N#C[CH-]c1ncc2c(ncn2Cc2cccc(CN)c2)n1,C,1456.8
N#CCc1ncc2c(ncn2Cc2cccc(C[NH-])c2)n1,N,1581.0

**N#CCc1ncns1**

ion formed,atom,deprotonation enthalpy (kJ/mol)
N#C[CH-]c1ncns1,C,1388.4

**N#CCc1nnns1**

ion formed,atom,deprotonation enthalpy (kJ/mol)
N#C[CH-]c1nnns1,C,1358.2

**N#CCn1c(CO)nnc1Oc1nnsn1**

ion formed,atom,deprotonation enthalpy (kJ/mol)
N#C[CH-]n1c(CO)nnc1Oc1nnsn1,C,1401.7
N#CCn1c(C[O-])nnc1Oc1nnsn1,O,1435.1

**N#CN(O)c1cn[nH]c1Br**

ion formed,atom,deprotonation enthalpy (kJ/mol)
N#CN(O)c1cn[n-]c1Br,N,1368.0
N#CN([O-])c1cn[nH]c1Br,O,1432.3